Calculated reaction energies (isolated molecules, 298.15 K, ±0.6 kcal/mol)

reaction	type	ΔH (kcal/mol)	Gibbs energy of reaction (kcal/mol)	log10 K
COc1ccc(C2C=COC=C2)cc1 + O[N+](=O)[O-] (nitric acid) ⇌ COc1ccc(C2C=COC=C2)c([N+](=O)[O-])c1 + O (water)	nitration of the aromatic ring with nitric acid	-28.4	-26.6	19.5
COc1ccc(C2C=COC=C2)cc1 + Br (hydrogen bromide) ⇌ COc1ccc(C2C=COC(Br)C2)cc1	addition of hydrogen bromide to the C=C bond	-15.6	-4.3	3.2
C=CCNC(=O)NCCl + Br (hydrogen bromide) ⇌ CC(Br)CNC(=O)NCCl	addition of hydrogen bromide to the C=C bond	-20.7	-9.6	7.1
C=CCNC(=O)NCCl + Cl (hydrogen chloride) ⇌ O=C(NCCl)NCCCCl	addition of hydrogen chloride to the C=C bond	-16.8	-5.9	4.3
CSC(C=O)CC=O + C#N (hydrogen cyanide) ⇌ CSC(C=O)CC(O)C#N	addition of hydrogen cyanide to the carbonyl group	-12.7	-1.3	0.9
CSC(C=O)CC=O + CO (methanol) ⇌ COC(O)CC(C=O)SC	addition of methanol to the carbonyl group	-13.0	0.3	-0.3
C#CCNC(=O)C(N)C(N)=O + ClCl (chlorine) ⇌ C#CC(Cl)NC(=O)C(N)C(N)=O + Cl (hydrogen chloride)	chlorination of a saturated carbon	-27.3	-26.6	19.5
C#CCNC(=O)C(N)C(N)=O + ClCl (chlorine) ⇌ C#CCNC(=O)C(N)(Cl)C(N)=O + Cl (hydrogen chloride)	chlorination of a saturated carbon	-27.6	-26.9	19.7
Fc1nnnn1C#CS + [H][H] (hydrogen) ⇌ Fc1nnnn1C=CS	hydrogenation of the C#C bond to C=C	-54.4	-44.3	32.5
CN(C)C1COC(=O)C1 + ClCl (chlorine) ⇌ CN(C)C1CC(=O)OC1Cl + Cl (hydrogen chloride)	chlorination of a saturated carbon	-30.6	-29.9	21.9
CN(C)C1COC(=O)C1 + ClCl (chlorine) ⇌ CN(C)C1COC(=O)C1Cl + Cl (hydrogen chloride)	chlorination of a saturated carbon	-24.7	-24.2	17.7
C=CCOC(=O)C(O)C=O + Cl (hydrogen chloride) ⇌ O=CC(O)C(=O)OCCCCl	addition of hydrogen chloride to the C=C bond	-17.0	-5.9	4.3
C=CCOC(=O)C(O)C=O + O (water) ⇌ CC(O)COC(=O)C(O)C=O	addition of water to the C=C bond	-13.2	-1.9	1.4
C=CC=C(CC#N)C(=O)P(C)C + CO (methanol) ⇌ C=CC=C(CC#N)C(O)(OC)P(C)C	addition of methanol to the carbonyl group	-4.6	8.9	-6.6
C=CC=C(CC#N)C(=O)P(C)C + C (methane) ⇌ C=CC=CCC#N + CC(=O)P(C)C	exchange of groups with methane	8.8	5.9	-4.3
C=Cc1nc(S(C)(=O)=O)co1 + Cl (hydrogen chloride) ⇌ CS(=O)(=O)c1coc(CCCl)n1	addition of hydrogen chloride to the C=C bond	-12.3	-2.1	1.5
C=Cc1nc(S(C)(=O)=O)co1 + C=CC=C (1,3-butadiene) ⇌ CS(=O)(=O)c1coc(C2CC=CCC2)n1	Diels-Alder reaction with 1,3-butadiene	-38.6	-23.8	17.4
C=CC=C(C(=O)C(=C)C)c1ccccc1 + Br (hydrogen bromide) ⇌ C=CC=C(C(=O)C(C)CBr)c1ccccc1	addition of hydrogen bromide to the C=C bond	-15.2	-3.9	2.9
C=CC=C(C(=O)C(=C)C)c1ccccc1 + C=C (ethylene) ⇌ C=C(C)C(=O)C1(c2ccccc2)C=CCCC1	Diels-Alder reaction with ethylene	-36.4	-21.5	15.8
O=C(C=CCCl)CBr + O (water) ⇌ OC(O)(C=CCCl)CBr	hydration of the carbonyl group	-6.5	5.6	-4.1
O=C(C=CCCl)CBr + O (water) ⇌ O=C(C=CCO)CBr + Cl (hydrogen chloride)	exchange of chlorine for hydroxyl	4.6	5.2	-3.8
CCC1C(=O)NC1CCO ⇌ CCC1C(=O)NC1CC=O + [H][H] (hydrogen)	loss of hydrogen from the alcohol	17.0	8.2	-6.0
CCC1C(=O)NC1CCO + ClCl (chlorine) ⇌ CCC1(Cl)C(=O)NC1CCO + Cl (hydrogen chloride)	chlorination of a saturated carbon	-29.8	-28.8	21.1